# Vibrations of COCC[C@](O)(OC)N(C)C, C7H17NO3 (calculated, isolated molecules, harmonic)

Vibrational wavenumbers, cm⁻¹: 44, 79, 86, 99, 148, 178, 187, 214, 233, 242, 243, 281, 322, 334, 380, 407, 430, 499, 536, 584, 611, 630, 734, 850, 947, 971, 975, 1052, 1074, 1076, 1111, 1126, 1142, 1166, 1186, 1188, 1190, 1206, 1216, 1244, 1260, 1280, 1315, 1323, 1381, 1423, 1438, 1458, 1466, 1469, 1478, 1488, 1493, 1497, 1501, 1510, 1512, 1514, 1526, 1529, 1534, 2952, 2957, 3002, 3008, 3044, 3055, 3066, 3069, 3079, 3082, 3117, 3118, 3144, 3144, 3145, 3169, 3684
Zero-point energy: 156.5 kcal/mol
Entropy at 298.15 K (vibrations below 60 cm^-1 counted as 60): 473.4 J/(mol K)
Rotational constants (GHz): 1.750, 0.703, 0.634